# Calculated bond lengths and angles (isolated molecules, atoms numbered as in the SMILES, hydrogens last)

## Nc1ccc(C/N=C/CCO)cc1

bond: length (Å)
N1-C2: 1.398
C2:C3: 1.394
C3:C4: 1.390
C4:C5: 1.390
C5-C6: 1.504
C6-N7: 1.459
N7=C8: 1.269
C8-C9: 1.497
C9-C10: 1.519
C10-O11: 1.412
C5:C12: 1.395
C12:C13: 1.386
C13:C2: 1.398

angle: value (degrees)
N1-C2-C3: 120.8
N1-C2-C13: 120.4
C3-C2-C13: 118.7
C2-C3-C4: 120.3
C3-C4-C5: 121.2
C4-C5-C6: 121.2
C4-C5-C12: 118.2
C6-C5-C12: 120.6
C5-C6-N7: 110.4
C6-N7-C8: 117.6
N7-C8-C9: 121.9
C8-C9-C10: 113.4
C9-C10-O11: 112.3
C5-C12-C13: 121.1

## Nc1ccc(C/N=C/OC(F)(F)F)cc1

bond: length (Å)
N1-C2: 1.397
C2:C3: 1.397
C3:C4: 1.386
C4:C5: 1.395
C5-C6: 1.506
C6-N7: 1.457
N7=C8: 1.250
C8-O9: 1.374
O9-C10: 1.363
C10-F11: 1.324
C10-F12: 1.323
C10-F13: 1.324
C5:C14: 1.391
C14:C15: 1.390
C15:C2: 1.394

angle: value (degrees)
N1-C2-C3: 120.5
N1-C2-C15: 120.7
C3-C2-C15: 118.6
C2-C3-C4: 120.7
C3-C4-C5: 120.8
C4-C5-C6: 121.2
C4-C5-C14: 118.3
C6-C5-C14: 120.5
C5-C6-N7: 111.2
C6-N7-C8: 116.5
N7-C8-O9: 123.9
C8-O9-C10: 119.1
O9-C10-F11: 112.5
O9-C10-F12: 106.3

## Nc1ccc(C/N=C/Oc2ccccc2)cc1

bond: length (Å)
N1-C2: 1.400
C2:C3: 1.396
C3:C4: 1.388
C4:C5: 1.394
C5-C6: 1.510
C6-N7: 1.452
N7=C8: 1.256
C8-O9: 1.354
O9-C10: 1.392
C10:C11: 1.383
C11:C12: 1.392
C12:C13: 1.389
C13:C14: 1.393
C14:C15: 1.389
C5:C16: 1.392
C16:C17: 1.389
C17:C2: 1.395
C15:C10: 1.387

angle: value (degrees)
N1-C2-C3: 120.6
N1-C2-C17: 120.7
C3-C2-C17: 118.6
C2-C3-C4: 120.7
C3-C4-C5: 120.9
C4-C5-C6: 121.4
C4-C5-C16: 118.2
C6-C5-C16: 120.4
C5-C6-N7: 111.2
C6-N7-C8: 116.8
N7-C8-O9: 123.8
C8-O9-C10: 117.0
O9-C10-C11: 118.1
O9-C10-C15: 120.3

## Nc1ccc(C/N=C/c2ccc(Cl)cc2)cc1

bond: length (Å)
N1-C2: 1.398
C2:C3: 1.398
C3:C4: 1.385
C4:C5: 1.395
C5-C6: 1.506
C6-N7: 1.455
N7=C8: 1.270
C8-C9: 1.469
C9:C10: 1.393
C10:C11: 1.390
C11:C12: 1.387
C12-Cl13: 1.730
C12:C14: 1.392
C14:C15: 1.384
C5:C16: 1.390
C16:C17: 1.391
C17:C2: 1.393
C15:C9: 1.398

angle: value (degrees)
N1-C2-C3: 120.5
N1-C2-C17: 120.8
C3-C2-C17: 118.6
C2-C3-C4: 120.5
C3-C4-C5: 121.1
C4-C5-C6: 120.7
C4-C5-C16: 118.2
C6-C5-C16: 121.2
C5-C6-N7: 110.4
C6-N7-C8: 117.1
N7-C8-C9: 122.3
C8-C9-C10: 119.6
C8-C9-C15: 121.1
C10-C9-C15: 119.3

## Nc1ccc(C/N=C\c2ccc(Cl)cc2)cc1

bond: length (Å)
N1-C2: 1.399
C2:C3: 1.395
C3:C4: 1.389
C4:C5: 1.393
C5-C6: 1.511
C6-N7: 1.456
N7=C8: 1.273
C8-C9: 1.484
C9:C10: 1.397
C10:C11: 1.389
C11:C12: 1.389
C12-Cl13: 1.730
C12:C14: 1.389
C14:C15: 1.388
C5:C16: 1.393
C16:C17: 1.389
C17:C2: 1.395
C15:C9: 1.397

angle: value (degrees)
N1-C2-C3: 120.7
N1-C2-C17: 120.7
C3-C2-C17: 118.5
C2-C3-C4: 120.3
C3-C4-C5: 121.3
C4-C5-C6: 120.0
C4-C5-C16: 118.1
C6-C5-C16: 121.9
C5-C6-N7: 112.0
C6-N7-C8: 120.3
N7-C8-C9: 129.9
C8-C9-C10: 122.9
C8-C9-C15: 118.2
C10-C9-C15: 118.9

## O=C(O)/C=N/CC1CC1

bond: length (Å)
O1=C2: 1.200
C2-O3: 1.334
C2-C4: 1.500
C4=N5: 1.266
N5-C6: 1.454
C6-C7: 1.503
C7-C8: 1.500
C8-C9: 1.504
C9-C7: 1.500

angle: value (degrees)
O1-C2-O3: 123.6
O1-C2-C4: 122.3
O3-C2-C4: 114.1
C2-C4-N5: 118.5
C4-N5-C6: 118.4
N5-C6-C7: 110.0
C6-C7-C8: 118.5
C6-C7-C9: 118.3
C8-C7-C9: 60.2
C7-C8-C9: 59.9
C8-C9-C7: 59.9